Conformers of COc1ccc(/C=C/C(=O)OCC(C)C)cc1, computed (isolated molecules, atoms numbered as in the SMILES, hydrogens last, machine-learned potential, ±0.004 eV)

conformer: shape | relative energy (eV)
1: C1-O2-C3-C4 1°; C5-C6-C7-C8 -179°; C7-C8-C9-O10 0°; C8-C9-O11-C12 -179°; C9-O11-C12-C13 84° | 0.000
2: C1-O2-C3-C4 180°; C5-C6-C7-C8 -178°; C7-C8-C9-O10 1°; C8-C9-O11-C12 179°; C9-O11-C12-C13 -83° | 0.011
3: C1-O2-C3-C4 -179°; C5-C6-C7-C8 179°; C7-C8-C9-O10 0°; C8-C9-O11-C12 180°; C9-O11-C12-C13 -177° | 0.015
4: C1-O2-C3-C4 179°; C5-C6-C7-C8 178°; C7-C8-C9-O10 0°; C8-C9-O11-C12 -180°; C9-O11-C12-C13 179° | 0.027
5: C1-O2-C3-C4 0°; C5-C6-C7-C8 3°; C7-C8-C9-O10 -179°; C8-C9-O11-C12 180°; C9-O11-C12-C13 -82° | 0.036